Computed geometry and vibrations of CC(=O)CCBB(O)O, C4H10B2O3 (isolated molecules, Å, at the energy minimum)

Frequencies (harmonic, cm-1): 21, 33, 57, 83, 91, 129, 207, 232, 249, 387, 443, 448, 494, 502, 546, 569, 630, 748, 785, 819, 903, 948, 953, 1001, 1012, 1039, 1054, 1107, 1147, 1240, 1271, 1314, 1346, 1354, 1379, 1394, 1426, 1474, 1476, 1489, 1770, 2575, 2954, 3034, 3044, 3051, 3111, 3115, 3162, 3838, 3840
Zero-point energy: 4.048 eV
Entropy at 298.15 K (vibrations below 60 cm^-1 counted as 60): 448.6 J/(mol K)
Rotational constants (GHz): 3.811, 0.533, 0.497

19
CC(=O)CCBB(O)O C4H10B2O3
H -0.56 2.13 -0.56
C -0.86 1.32 0.09
H 1.85 1.16 0.96
C -2.97 -0.08 0.60
H -0.12 -0.33 -1.12
C -2.33 1.04 -0.17
O 2.96 -1.96 0.44
H 3.64 -2.55 0.10
B 1.55 0.26 0.23
C 0.03 0.09 -0.12
O 3.39 -0.56 -1.47
H -2.65 -0.08 1.64
O -2.96 1.69 -0.97
H 4.05 -1.21 -1.74
H -0.76 1.66 1.12
H -4.05 0.00 0.54
H -2.66 -1.04 0.17
B 2.73 -0.84 -0.31
H -0.26 -0.72 0.57